**Enthalpies of homolysis of CC(=O)OC(C)S(C)=O (computed, gas phase, 298.15 K, some bonds left out, ±0.02 eV)**

| bond | radicals formed | enthalpy of homolysis (eV) |
| --- | --- | --- |
| C-H | [CH2]C(OC(C)=O)S(C)=O + [H] | 4.432 |
| C-H | [CH2]S(=O)C(C)OC(C)=O + [H] | 4.393 |
| C-H | [CH2]C(=O)OC(C)S(C)=O + [H] | 4.272 |
| C-H | C[C](OC(C)=O)S(C)=O + [H] | 4.195 |
| C-C | [CH3] + CC(O[C]=O)S(C)=O | 4.141 |
| C-C | CC(=O)O[CH]S(C)=O + [CH3] | 3.955 |
| C-O | CC([O])=O + C[CH]S(C)=O | 3.727 |
| C-S | CC(=O)OC(C)[S]=O + [CH3] | 2.373 |
| C-S | C[CH]OC(C)=O + C[S]=O | 2.192 |